A relaxed molecule, calculated positions (bohr). Atoms in the order of the SMILES, hydrogens last

# C#CCC/C(=N/CF)OC

C1: at (3.347, 0.536, -4.566)
C2: at (3.327, -0.668, -2.631)
C3: at (3.249, -2.122, -0.283)
C4: at (0.551, -2.555, 0.686)
C5: at (-0.688, -0.092, 1.404)
N6: at (0.043, 1.040, 3.380)
C7: at (-1.116, 3.404, 3.962)
F8: at (-0.071, 4.313, 6.167)
O9: at (-2.528, 0.946, -0.051)
C10: at (-3.366, -0.307, -2.283)
H11: at (3.404, 1.600, -6.264)
H12: at (4.310, -1.125, 1.172)
H13: at (4.161, -3.944, -0.586)
H14: at (-0.539, -3.596, -0.706)
H15: at (0.657, -3.689, 2.396)
H16: at (-0.772, 4.803, 2.487)
H17: at (-3.143, 3.201, 4.273)
H18: at (-4.293, -2.087, -1.828)
H19: at (-4.729, 0.963, -3.137)
H20: at (-1.809, -0.621, -3.587)

Bonds of each atom but hydrogen, with their lengths:
C1: C2 2.279, H11 2.005
C2: C1 2.279, C3 2.763
C3: C2 2.763, C4 2.899, H12 2.058, H13 2.060
C4: C3 2.899, C5 2.849, H14 2.052, H15 2.055
C5: C4 2.849, N6 2.392, O9 2.565
N6: C5 2.392, C7 2.696
C7: N6 2.696, F8 2.604, H16 2.062, H17 2.061
F8: C7 2.604
O9: C5 2.565, C10 2.693
C10: O9 2.693, H18 2.058, H19 2.049, H20 2.055

Double bond: C5=N6
Triple bond: C1#C2

C5=N6 Z: O9 and C7 on the same side